Calculated bonds broken and formed (gas phase, 298.15 K, bond dissociation enthalpies in kJ/mol, from a machine-learned potential, ±2 kJ/mol)

CCc1coc(C#N)n1 + OO -> N#Cc1nc(CCO)co1 + O; broken C-H in CCc1coc(C#N)n1 428.1, O-O in OO 209.5; formed C-O in N#Cc1nc(CCO)co1 401.8, H-O in O 496.4; ΔH 637.6 - 898.2 = -260.6 kJ/mol